**Heats of reaction, calculated (gas phase, 298.15 K, machine-learned potential, ±3 kJ/mol)**

reaction: type, heat of reaction (kJ/mol)
CCC(C(=O)O)c1ccco1 + ClCl = CC(Cl)C(C(=O)O)c1ccco1 + Cl: chlorination of a saturated carbon, -125
CCC(C(=O)O)c1ccco1 + C = CC(=O)O + CCCc1ccco1: exchange of groups with methane, 6
CCC(C(=O)O)c1ccco1 + ClCl = CCC(C(=O)O)c1occc1Cl + Cl: chlorination of the aromatic ring, -111
CCC(C(=O)O)c1ccco1 + ClCl = CCC(Cl)(C(=O)O)c1ccco1 + Cl: chlorination of a saturated carbon, -109